## Bond dissociation enthalpies of NCc1cccc(S(=O)(=O)NCS)c1 (computed, gas phase, 298.15 K, from a machine-learned potential, ±0.6 kcal/mol)

bond,radicals formed,bond dissociation enthalpy (kcal/mol)
C-S,[CH2]NS(=O)(=O)c1cccc(CN)c1 + [SH],69.4
N-S,NCc1cccc([S](=O)=O)c1 + [NH]CS,72.5
C-N,[NH2] + [CH2]c1cccc(S(=O)(=O)NCS)c1,73.7
C-H,N[CH]c1cccc(S(=O)(=O)NCS)c1 + [H],79.5
C-N,[NH]S(=O)(=O)c1cccc(CN)c1 + [CH2]S,83.0
C-S,NCc1c[c]ccc1 + O=[S](=O)NCS,85.9
S-H,NCc1cccc(S(=O)(=O)NC[S])c1 + [H],87.8
C-H,NCc1cccc(S(=O)(=O)N[CH]S)c1 + [H],91.9
C-C,[CH2]N + O=S(=O)(NCS)c1c[c]ccc1,95.7
N-H,[NH]Cc1cccc(S(=O)(=O)NCS)c1 + [H],100.1
N-H,NCc1cccc(S(=O)(=O)[N]CS)c1 + [H],102.8
C-H,NCc1c[c]cc(S(=O)(=O)NCS)c1 + [H],112.9
C-H,NCc1[c]ccc(S(=O)(=O)NCS)c1 + [H],113.1
C-H,NCc1[c]c(S(=O)(=O)NCS)ccc1 + [H],114.1
C-H,NCc1cc[c]c(S(=O)(=O)NCS)c1 + [H],114.5